Electron affinities of radicals, computed (isolated molecules, 298.15 K, from a machine-learned potential, ±2 kJ/mol)

| radical | anion | electron affinity (kJ/mol) |
| --- | --- | --- |
| [O]C(Cc1ccccc1)C[N+](=O)[O-] | O=[N+]([O-])CC([O-])Cc1ccccc1 | 283 |